Conformers, calculated (gas phase, atoms numbered as in the SMILES, hydrogens last, machine-learned potential, ±0.4 kJ/mol)

CC(C)(C)[C@@H]1C[C@H]1OC(F)(F)F:

{"conformer": "1", "shape": "C1-C2-C5-C6 160°; C6-C7-O8-C9 153°; C7-O8-C9-F10 175°", "energy_above_the_lowest_kj_per_mol": 0.0}
{"conformer": "2", "shape": "C1-C2-C5-C6 32°; C6-C7-O8-C9 -86°; C7-O8-C9-F10 63°", "energy_above_the_lowest_kj_per_mol": 1.5}

CC(C)(C)[C@@H]1C[C@@H]1S:

{"conformer": "1", "shape": "C1-C2-C5-C6 143°; C6-C7-S8-H22 -151°", "energy_above_the_lowest_kj_per_mol": 0.0}
{"conformer": "2", "shape": "C1-C2-C5-C6 -102°; C6-C7-S8-H22 71°", "energy_above_the_lowest_kj_per_mol": 0.2}

CC(C)(C)[C@@H]1C[C@H]1S(C)(=O)=O:

{"conformer": "1", "shape": "C1-C2-C5-C6 152°; C6-C7-S8-C9 -82°", "energy_above_the_lowest_kj_per_mol": 0.0}
{"conformer": "2", "shape": "C1-C2-C5-C6 157°; C6-C7-S8-C9 148°", "energy_above_the_lowest_kj_per_mol": 0.5}
{"conformer": "3", "shape": "C1-C2-C5-C6 -90°; C6-C7-S8-C9 20°", "energy_above_the_lowest_kj_per_mol": 17.6}
{"conformer": "4", "shape": "C1-C2-C5-C6 -81°; C6-C7-S8-C9 46°", "energy_above_the_lowest_kj_per_mol": 17.9}